Bond lengths and angles, calculated (gas phase, atoms numbered as in the SMILES, hydrogens last):

C(=N\c1cn[nH]c1)/c1ccccn1

bond     length (Å)
C1=N2    1.277
N2-C3    1.394
C3:C4    1.419
C4:N5    1.326
N5:N6    1.346
N6:C7    1.348
C1-C8    1.469
C8:C9    1.396
C9:C10   1.384
C10:C11  1.391
C11:C12  1.389
C12:N13  1.334
C7:C3    1.380
N13:C8   1.339

angle       value (degrees)
N2-C1-C8    121.4
C1-N2-C3    118.9
N2-C3-C4    132.3
N2-C3-C7    123.3
C4-C3-C7    104.4
C3-C4-N5    111.5
C4-N5-N6    104.6
N5-N6-C7    113.3
N6-C7-C3    106.3
C1-C8-C9    121.8
C1-C8-N13   114.9
C9-C8-N13   123.3
C8-C9-C10   118.5
C9-C10-C11  118.8

C(=N\c1cn[nH]c1)/c1cccnc1

bond     length (Å)
C1=N2    1.278
N2-C3    1.394
C3:C4    1.419
C4:N5    1.326
N5:N6    1.345
N6:C7    1.348
C1-C8    1.462
C8:C9    1.396
C9:C10   1.383
C10:C11  1.394
C11:N12  1.334
N12:C13  1.335
C7:C3    1.381
C13:C8   1.394

angle       value (degrees)
N2-C1-C8    121.4
C1-N2-C3    119.0
N2-C3-C4    132.2
N2-C3-C7    123.4
C4-C3-C7    104.4
C3-C4-N5    111.5
C4-N5-N6    104.5
N5-N6-C7    113.3
N6-C7-C3    106.3
C1-C8-C9    122.3
C1-C8-C13   119.7
C9-C8-C13   118.0
C8-C9-C10   118.5
C9-C10-C11  118.8

C(=N\c1cn[nH]n1)/c1ccc2ncccc2c1

bond     length (Å)
C1=N2    1.280
N2-C3    1.392
C3:C4    1.403
C4:N5    1.331
N5:N6    1.323
N6:N7    1.321
C1-C8    1.460
C8:C9    1.421
C9:C10   1.366
C10:C11  1.420
C11:N12  1.361
N12:C13  1.315
C13:C14  1.413
C14:C15  1.368
C15:C16  1.413
C16:C17  1.414
N7:C3    1.338
C17:C8   1.375
C16:C11  1.417

angle       value (degrees)
N2-C1-C8    121.6
C1-N2-C3    117.8
N2-C3-C4    126.1
N2-C3-N7    125.5
C4-C3-N7    108.4
C3-C4-N5    108.7
C4-N5-N6    103.0
N5-N6-N7    117.0
N6-N7-C3    102.9
C1-C8-C9    121.1
C1-C8-C17   119.1
C9-C8-C17   119.8
C8-C9-C10   120.5
C9-C10-C11  120.6